Tautomers (computed, gas phase, 298.15 K, machine-learned potential, ±0.4 kcal/mol)

{"tautomer_a": "CN(C)CN=C(O)OCCc1ccccc1", "tautomer_b": "CN(C)CNC(=O)OCCc1ccccc1", "delta_h_a_to_b_kcal_per_mol": -15.9, "delta_g_a_to_b_kcal_per_mol": -16.7}
{"tautomer_a": "N=CC=CC=C(N)O", "tautomer_b": "NC=CC=CC(N)=O", "delta_h_a_to_b_kcal_per_mol": -19.3, "delta_g_a_to_b_kcal_per_mol": -19.5}
{"tautomer_a": "N=CC=CCC(N)=O", "tautomer_b": "NC=CC=CC(N)=O", "delta_h_a_to_b_kcal_per_mol": -3.4, "delta_g_a_to_b_kcal_per_mol": -3.1}
{"tautomer_a": "N=CCC=CC(N)=O", "tautomer_b": "NC=CC=CC(N)=O", "delta_h_a_to_b_kcal_per_mol": -5.9, "delta_g_a_to_b_kcal_per_mol": -6.7}
{"tautomer_a": "N=CC=CCC(=N)O", "tautomer_b": "NC=CC=CC(N)=O", "delta_h_a_to_b_kcal_per_mol": -14.3, "delta_g_a_to_b_kcal_per_mol": -14.6}